**Geometry (computed, isolated molecules, Å, at the energy minimum)**

C[C@@H](c1ccccc1)[S@@](C)=O, C9H12OS:

Rotational constants (GHz): 1.711, 0.668, 0.648

23
C9H12OS
C 1.210 -2.089 1.001
C 0.216 -1.432 0.050
C -0.166 -0.036 0.438
C 0.805 0.952 0.627
C 0.426 2.248 0.959
C -0.918 2.573 1.115
C -1.888 1.595 0.930
C -1.511 0.301 0.588
S 0.976 -1.529 -1.623
C -0.250 -0.572 -2.516
O 2.214 -0.711 -1.601
H 1.432 -3.109 0.687
H 0.795 -2.113 2.007
H 2.143 -1.529 1.022
H -0.682 -2.049 -0.038
H 1.848 0.711 0.486
H 1.184 3.006 1.095
H -1.206 3.580 1.379
H -2.934 1.837 1.051
H -2.269 -0.459 0.442
H -0.270 0.440 -2.117
H 0.069 -0.566 -3.555
H -1.225 -1.049 -2.425

C[C@@H](c1ccccc1)[S@](C)=O, C9H12OS:

Rotational constants (GHz): 1.966, 0.605, 0.564

23
C9H12OS
C -0.915 -2.204 -0.882
C -0.431 -0.764 -0.980
C -0.335 -0.050 0.336
C 0.468 -0.551 1.364
C 0.571 0.127 2.573
C -0.131 1.311 2.774
C -0.932 1.817 1.757
C -1.029 1.142 0.545
S 1.211 -0.804 -1.794
C 1.387 0.968 -2.024
O 0.994 -1.381 -3.143
H -0.273 -2.789 -0.222
H -1.925 -2.223 -0.478
H -0.914 -2.667 -1.866
H -1.068 -0.205 -1.670
H 1.018 -1.471 1.217
H 1.198 -0.271 3.358
H -0.053 1.835 3.716
H -1.483 2.735 1.905
H -1.651 1.540 -0.246
H 2.312 1.113 -2.575
H 0.542 1.328 -2.610
H 1.439 1.465 -1.057

O=C/C=C\C=C/c1ccc(Cl)cc1, C11H9ClO:

Rotational constants (GHz): 2.223, 0.232, 0.215

22
C11H9ClO
O 1.712 2.005 4.773
C 1.477 1.256 3.847
C 0.510 1.575 2.794
C 0.211 0.771 1.752
C 0.721 -0.569 1.525
C 0.541 -1.287 0.399
C -0.087 -0.844 -0.853
C 0.119 0.432 -1.389
C -0.478 0.810 -2.584
C -1.287 -0.097 -3.256
Cl -2.031 0.366 -4.748
C -1.494 -1.377 -2.759
C -0.884 -1.744 -1.568
H 2.006 0.293 3.771
H 0.032 2.541 2.890
H -0.506 1.138 1.028
H 1.238 -1.057 2.339
H 0.881 -2.316 0.407
H 0.779 1.124 -0.886
H -0.309 1.791 -3.001
H -2.116 -2.072 -3.302
H -1.035 -2.742 -1.179

O=C/C=C\C=C\c1ccc(Cl)cc1, C11H9ClO:

Rotational constants (GHz): 2.247, 0.236, 0.213

22
C11H9ClO
O 0.242 1.938 -3.349
C 0.045 3.084 -2.994
C -0.220 3.530 -1.620
C -0.283 2.740 -0.524
C -0.104 1.310 -0.477
C -0.191 0.645 0.693
C -0.032 -0.792 0.888
C 0.242 -1.676 -0.165
C 0.389 -3.033 0.065
C 0.262 -3.525 1.361
Cl 0.452 -5.219 1.649
C -0.012 -2.676 2.423
C -0.156 -1.317 2.178
H 0.060 3.896 -3.741
H -0.376 4.594 -1.502
H -0.488 3.222 0.426
H 0.101 0.802 -1.407
H -0.399 1.218 1.593
H 0.342 -1.302 -1.174
H 0.602 -3.712 -0.747
H -0.108 -3.076 3.422
H -0.368 -0.650 3.003

N=C(CB(O)O)OCCCO, C5H12BNO4:

Rotational constants (GHz): 2.805, 0.370, 0.336

23
C5H12BNO4
N 0.639 -1.729 -1.100
C 0.246 -0.526 -0.960
C 0.440 0.512 -2.019
B 1.226 0.066 -3.325
O 1.441 1.040 -4.257
O 1.668 -1.191 -3.543
O -0.388 -0.011 0.118
C -0.655 -0.891 1.209
C -1.373 -0.102 2.277
C -0.532 1.028 2.828
O -1.268 1.618 3.889
H 0.436 -2.322 -0.304
H -0.546 0.887 -2.305
H 0.937 1.373 -1.567
H 1.912 0.690 -5.016
H 1.434 -1.739 -2.769
H 0.290 -1.291 1.591
H -1.272 -1.723 0.863
H -2.304 0.300 1.876
H -1.631 -0.778 3.093
H -0.323 1.756 2.043
H 0.423 0.633 3.192
H -0.800 2.399 4.186

NS(=O)(=O)[C@@H]1CC[C@H]1[C@H](C=O)Cc1c(C(F)(F)F)n[nH]c1Cl, C11H13ClF3N3O3S:

Rotational constants (GHz): 0.325, 0.171, 0.137

35
C11H13ClF3N3O3S
N -2.567 2.038 -2.689
S -1.351 2.180 -1.593
O -0.129 1.799 -2.232
O -1.485 3.457 -0.963
C -1.766 0.941 -0.406
C -3.053 1.177 0.409
C -2.281 0.756 1.678
C -0.949 0.955 0.914
C 0.116 -0.117 1.092
C 0.547 -0.114 2.537
O 0.392 -1.034 3.303
C 1.334 0.118 0.184
C 2.245 -1.063 0.144
C 2.192 -2.202 -0.692
C 1.227 -2.443 -1.806
F 1.438 -1.605 -2.827
F 1.294 -3.681 -2.273
F -0.038 -2.228 -1.396
N 3.143 -3.089 -0.434
N 3.827 -2.541 0.576
C 3.326 -1.342 0.948
Cl 4.023 -0.436 2.206
H -3.096 2.895 -2.762
H -2.223 1.712 -3.581
H -1.732 -0.021 -0.916
H -3.312 2.233 0.425
H -3.918 0.588 0.121
H -2.432 1.354 2.572
H -2.434 -0.295 1.922
H -0.540 1.952 1.091
H -0.320 -1.096 0.883
H 1.029 0.825 2.876
H 0.994 0.357 -0.822
H 1.885 0.994 0.537
H 4.611 -3.025 0.974